Conformers, computed (gas phase, atoms numbered as in the SMILES, hydrogens last, ±0.004 eV)

N#CC[C@H]1CCC(=O)N1

{"conformer": "1", "shape": "C2-C3-C4-C5 -173°", "delta_e_ev": 0.000}
{"conformer": "2", "shape": "C2-C3-C4-C5 68°", "delta_e_ev": 0.007}
{"conformer": "3", "shape": "C2-C3-C4-C5 63°", "delta_e_ev": 0.008}
{"conformer": "4", "shape": "C2-C3-C4-C5 -52°", "delta_e_ev": 0.022}
{"conformer": "5", "shape": "C2-C3-C4-C5 -56°", "delta_e_ev": 0.031}

NC(=O)[C@H]1CCC(=O)N1

{"conformer": "1", "shape": "H10-N1-C2-O3 -174°; N1-C2-C4-C5 -96°", "delta_e_ev": 0.000}
{"conformer": "2", "shape": "H10-N1-C2-O3 0°; N1-C2-C4-C5 -104°", "delta_e_ev": 0.001}
{"conformer": "3", "shape": "H10-N1-C2-O3 171°; N1-C2-C4-C5 53°", "delta_e_ev": 0.074}
{"conformer": "4", "shape": "H10-N1-C2-O3 -178°; N1-C2-C4-C5 92°", "delta_e_ev": 0.080}

O=C1CC[C@H](CCl)N1

{"conformer": "1", "shape": "C4-C5-C6-Cl7 -179°", "delta_e_ev": 0.000}
{"conformer": "2", "shape": "C4-C5-C6-Cl7 -175°", "delta_e_ev": 0.014}
{"conformer": "3", "shape": "C4-C5-C6-Cl7 66°", "delta_e_ev": 0.037}
{"conformer": "4", "shape": "C4-C5-C6-Cl7 -55°", "delta_e_ev": 0.046}
{"conformer": "5", "shape": "C4-C5-C6-Cl7 -59°", "delta_e_ev": 0.070}